# Reaction energies, computed (isolated molecules, 298.15 K, ±0.7 kcal/mol)

reaction	ΔH (kcal/mol)	Gibbs energy of reaction (kcal/mol)
CC(C)=O + CCN=C(CNC(C)=O)OC = COC(CNC(C)=O)=NCCC(C)=O + C	-6.2	-2.6
COC(CNC(=O)CCl)=NCCC(C)=O + Cl = COC(CNC(C)=O)=NCCC(C)=O + ClCl	22.8	22.4
CC(=O)O + CCN=C(CO)OC = COC(CO)=NCCC(=O)O + C	-5.0	-0.7
COC(CO)=NC(Cl)CC(=O)O + Cl = COC(CO)=NCCC(=O)O + ClCl	30.7	30.1
COC(CO)=NCCC(C)(O)OC = COC(CO)=NCCC(C)=O + CO	5.8	-7.3
COC(=NCCC(C)=O)C(O)Cl + Cl = COC(CO)=NCCC(C)=O + ClCl	32.4	31.3
OCC(=NCc1cccs1)OCCl + Cl = COC(CO)=NCc1cccs1 + ClCl	28.6	27.3
COC(CO)=NCc1cc([N+](=O)[O-])cs1 + O = COC(CO)=NCc1cccs1 + O[N+](=O)[O-]	29.2	27.2